Calculated conformers of CC(C)[C@@]12CCCN[C@@H](C(=O)c3nnn[nH]3)N[C@H]1NC2 (gas phase, atoms numbered as in the SMILES, hydrogens last, ±0.4 kJ/mol)

| conformer | shape | relative energy (kJ/mol) |
| --- | --- | --- |
| 1 | C1-C2-C4-C5 50°; N8-C9-C10-O11 -9°; C9-C10-C12-N13 159°; hydrogen bond N8-H···O11 2.09 Å; hydrogen bond N16-H···N17 2.11 Å | 0.00 |
| 2 | C1-C2-C4-C5 52°; N8-C9-C10-O11 -5°; C9-C10-C12-N13 5°; hydrogen bond N8-H···O11 2.13 Å; hydrogen bond N17-H···N13 2.25 Å | 15.10 |
| 3 | C1-C2-C4-C5 53°; N8-C9-C10-O11 112°; C9-C10-C12-N13 -14° | 16.57 |
| 4 | C1-C2-C4-C5 58°; N8-C9-C10-O11 -6°; C9-C10-C12-N13 157°; hydrogen bond N8-H···O11 2.11 Å; hydrogen bond N16-H···N17 2.11 Å | 21.11 |
| 5 | C1-C2-C4-C5 59°; N8-C9-C10-O11 20°; C9-C10-C12-N13 18° | 25.40 |